Electron affinities of radicals (calculated, gas phase, 298.15 K, from a machine-learned potential, ±3 kJ/mol):

{"radical": "CC1Cc2c(C(C)(C)C)oc([N]c3ncccc3S)c21", "anion": "CC1Cc2c(C(C)(C)C)oc([N-]c3ncccc3S)c21", "electron_affinity_kj_per_mol": 218}
{"radical": "CC1Cc2c(C(C)(C)C)oc(Nc3ncccc3[S])c21", "anion": "CC1Cc2c(C(C)(C)C)oc(Nc3ncccc3[S-])c21", "electron_affinity_kj_per_mol": 262}
{"radical": "CC1Cc2c(ccc3c2CC3)C(C(C)c2ccc(C([NH])=O)cn2)C1", "anion": "CC1Cc2c(ccc3c2CC3)C(C(C)c2ccc(C([NH-])=O)cn2)C1", "electron_affinity_kj_per_mol": 314}
{"radical": "CC1CC2=C(C(F)(F)F)[N]N=C2CN1", "anion": "CC1Cc2c(n[n-]c2C(F)(F)F)CN1", "electron_affinity_kj_per_mol": 340}
{"radical": "CC1Cc2c(n[nH]c2C(F)(F)F)C[N]1", "anion": "CC1Cc2c(n[nH]c2C(F)(F)F)C[N-]1", "electron_affinity_kj_per_mol": 127}
{"radical": "CC1CC2=C[N]C=C2C1(C=O)P(C)CO", "anion": "CC1Cc2c[n-]cc2C1(C=O)P(C)CO", "electron_affinity_kj_per_mol": 264}
{"radical": "CC1Cc2c[nH]cc2C1(C=O)P(C)C[O]", "anion": "CC1Cc2c[nH]cc2C1(C=O)P(C)C[O-]", "electron_affinity_kj_per_mol": 214}
{"radical": "CC1Cc2cccc(C(=O)C3=NN=C[N]3)c2CC1C(=O)O", "anion": "CC1Cc2cccc(C(=O)c3nnc[n-]3)c2CC1C(=O)O", "electron_affinity_kj_per_mol": 396}
{"radical": "CC1Cc2cccc(C(=O)c3nnc[nH]3)c2C[C]1C(=O)O", "anion": "CC1Cc2cccc(C(=O)c3nnc[nH]3)c2C[C-]1C(=O)O", "electron_affinity_kj_per_mol": 203}
{"radical": "CC1Cc2cccc(C(=O)c3nnc[nH]3)c2CC1C([O])=O", "anion": "CC1Cc2cccc(C(=O)c3nnc[nH]3)c2CC1C(=O)[O-]", "electron_affinity_kj_per_mol": 432}
{"radical": "CC1Cc2cccnc2[N]C1O", "anion": "CC1Cc2cccnc2[N-]C1O", "electron_affinity_kj_per_mol": 208}
{"radical": "CC1Cc2cccnc2NC1[O]", "anion": "CC1Cc2cccnc2NC1[O-]", "electron_affinity_kj_per_mol": 255}